Enthalpies of isomers, calculated (isolated molecules, 298.15 K)

C9H7Cl2N3O2S2 (±3 kJ/mol)

isomer                           enthalpy above the lowest of these (kJ/mol)
Nc1csc(COC(=O)c2snc(Cl)c2N)c1Cl  0
NCCSc1nnc2c(Cl)c(Cl)sc2c1C(=O)O  84

C10H18O (±0.9 kJ/mol)

isomer                      enthalpy above the lowest of these (kJ/mol)
CO[C@H]1CC[C@H](C2CC2)CC1   0
CO[C@H]1CC[C@@H](C2CC2)CC1  1

C15H18N6O2S (±4 kJ/mol)

isomer                                           enthalpy above the lowest of these (kJ/mol)
CC(=O)N(N)[C@@H]1Cc2c(ncn2C(=O)Nc2ccccc2N)CS1    0
CC(=O)c1cc(/N=N/c2cc(N(C(C)=O)C(C)(C)C)ncn2)sn1  150
C=Cc1nnc(O)cc1N(CCOc1ccncn1)[C@@H]1CSCN1         244